Computed conformers (gas phase, atoms numbered as in the SMILES, hydrogens last, machine-learned potential, ±0.1 kcal/mol)

CN[C@@H]1CCCN[C@@H]1B(O)O/C=N/O

| conformer | shape | energy above the lowest (kcal/mol) |
| --- | --- | --- |
| 1 | C1-N2-C3-C4 -164°; N7-C8-B9-O10 -53°; C8-B9-O10-H28 -180°; C8-B9-O11-C12 178°; B9-O11-C12-N13 2°; N2 on C3 equatorial; B9 on C8 axial; hydrogen bond O10-H···N13 1.89 Å | 0.00 |
| 2 | C1-N2-C3-C4 55°; N7-C8-B9-O10 -133°; C8-B9-O10-H28 13°; C8-B9-O11-C12 180°; B9-O11-C12-N13 178°; hydrogen bond O10-H···N2 1.78 Å | 2.08 |
| 3 | C1-N2-C3-C4 -154°; N7-C8-B9-O10 -102°; C8-B9-O10-H28 179°; C8-B9-O11-C12 -7°; B9-O11-C12-N13 155°; N2 on C3 equatorial; B9 on C8 axial | 4.33 |

CN[C@@H]1CCCN[C@@H]1B(O)O/C=N\O

| conformer | shape | energy above the lowest (kcal/mol) |
| --- | --- | --- |
| 1 | C1-N2-C3-C4 -165°; N7-C8-B9-O10 -153°; C8-B9-O10-H28 2°; C8-B9-O11-C12 4°; B9-O11-C12-N13 175°; N2 on C3 equatorial; B9 on C8 axial; hydrogen bond O10-H···N2 1.80 Å | 0.00 |
| 2 | C1-N2-C3-C4 -70°; N7-C8-B9-O10 19°; C8-B9-O10-H28 2°; C8-B9-O11-C12 163°; B9-O11-C12-N13 -90°; N2 on C3 axial; B9 on C8 equatorial; hydrogen bond O10-H···N7 2.27 Å; hydrogen bond O14-H···N2 2.03 Å | 0.49 |
| 3 | C1-N2-C3-C4 -89°; N7-C8-B9-O10 17°; C8-B9-O10-H28 1°; C8-B9-O11-C12 179°; B9-O11-C12-N13 -177°; N2 on C3 axial; B9 on C8 equatorial; hydrogen bond O10-H···N7 2.23 Å | 1.40 |
| 4 | C1-N2-C3-C4 -176°; N7-C8-B9-O10 24°; C8-B9-O10-H28 -4°; C8-B9-O11-C12 167°; B9-O11-C12-N13 -67°; N2 on C3 equatorial; B9 on C8 axial; hydrogen bond O10-H···N7 2.13 Å | 1.48 |
| 5 | C1-N2-C3-C4 -68°; N7-C8-B9-O10 163°; C8-B9-O10-H28 168°; C8-B9-O11-C12 -167°; B9-O11-C12-N13 67°; N2 on C3 axial; B9 on C8 equatorial; hydrogen bond O14-H···N2 1.93 Å | 1.72 |

CN[C@@H]1CCCN[C@H]1B(O)O/C=N/O

| conformer | shape | energy above the lowest (kcal/mol) |
| --- | --- | --- |
| 1 | C1-N2-C3-C4 -65°; N7-C8-B9-O10 -22°; C8-B9-O10-H28 2°; C8-B9-O11-C12 177°; B9-O11-C12-N13 176°; N2 on C3 equatorial; B9 on C8 equatorial; hydrogen bond O10-H···N7 2.12 Å | 0.00 |
| 2 | C1-N2-C3-C4 -65°; N7-C8-B9-O10 57°; C8-B9-O10-H28 -180°; C8-B9-O11-C12 -178°; B9-O11-C12-N13 -3°; N2 on C3 equatorial; B9 on C8 equatorial; hydrogen bond O10-H···N13 1.91 Å | 0.28 |
| 3 | C1-N2-C3-C4 -71°; N7-C8-B9-O10 49°; C8-B9-O10-H28 179°; C8-B9-O11-C12 -7°; B9-O11-C12-N13 -176°; N2 on C3 equatorial; B9 on C8 equatorial | 3.74 |
| 4 | C1-N2-C3-C4 42°; N7-C8-B9-O10 50°; C8-B9-O10-H28 180°; C8-B9-O11-C12 -5°; B9-O11-C12-N13 -173°; N2 on C3 equatorial; B9 on C8 equatorial | 5.13 |
| 5 | C1-N2-C3-C4 -77°; N7-C8-B9-O10 39°; C8-B9-O10-H28 179°; C8-B9-O11-C12 -179°; B9-O11-C12-N13 1°; N2 on C3 equatorial; B9 on C8 equatorial; hydrogen bond O10-H···N13 1.90 Å | 6.71 |

CN[C@@H]1CCCN[C@H]1B(O)O/C=N\O

| conformer | shape | energy above the lowest (kcal/mol) |
| --- | --- | --- |
| 1 | C1-N2-C3-C4 -66°; N7-C8-B9-O10 29°; C8-B9-O10-H28 -3°; C8-B9-O11-C12 -161°; B9-O11-C12-N13 96°; N2 on C3 equatorial; B9 on C8 equatorial; hydrogen bond O14-H···N2 1.99 Å | 0.00 |
| 2 | C1-N2-C3-C4 -69°; N7-C8-B9-O10 30°; C8-B9-O10-H28 -4°; C8-B9-O11-C12 10°; B9-O11-C12-N13 65°; N2 on C3 equatorial; B9 on C8 equatorial; hydrogen bond O10-H···N7 2.23 Å | 1.20 |
| 3 | C1-N2-C3-C4 -72°; N7-C8-B9-O10 -115°; C8-B9-O10-H28 -3°; C8-B9-O11-C12 179°; B9-O11-C12-N13 -180°; N2 on C3 equatorial; B9 on C8 equatorial | 3.09 |
| 4 | C1-N2-C3-C4 60°; N7-C8-B9-O10 -123°; C8-B9-O10-H28 166°; C8-B9-O11-C12 165°; B9-O11-C12-N13 55°; N2 on C3 equatorial; B9 on C8 equatorial; hydrogen bond O10-H···O14 1.91 Å | 5.25 |

CN[C@@H]1CCCO[C@H]1CC(C)=O

| conformer | shape | energy above the lowest (kcal/mol) |
| --- | --- | --- |
| 1 | C1-N2-C3-C4 -62°; O7-C8-C9-C10 -159°; C8-C9-C10-C11 -142°; N2 on C3 equatorial; C9 on C8 equatorial | 0.00 |
| 2 | C1-N2-C3-C4 -68°; O7-C8-C9-C10 -63°; C8-C9-C10-C11 113°; N2 on C3 equatorial; C9 on C8 equatorial | 0.99 |
| 3 | C1-N2-C3-C4 71°; O7-C8-C9-C10 71°; C8-C9-C10-C11 -89°; N2 on C3 equatorial; C9 on C8 equatorial | 1.46 |
| 4 | C1-N2-C3-C4 -75°; O7-C8-C9-C10 -57°; C8-C9-C10-C11 -43°; N2 on C3 equatorial; C9 on C8 equatorial | 1.82 |
| 5 | C1-N2-C3-C4 -133°; O7-C8-C9-C10 -55°; C8-C9-C10-C11 -43°; N2 on C3 equatorial; C9 on C8 equatorial | 1.86 |

CN[C@@H]1CCCO[C@@H]1O

| conformer | shape | energy above the lowest (kcal/mol) |
| --- | --- | --- |
| 1 | C1-N2-C3-C4 -69°; O7-C8-O9-H22 -84°; N2 on C3 axial; O9 on C8 equatorial; hydrogen bond O9-H···N2 2.12 Å | 0.00 |
| 2 | C1-N2-C3-C4 -60°; O7-C8-O9-H22 65°; N2 on C3 equatorial; O9 on C8 axial | 0.71 |
| 3 | C1-N2-C3-C4 -172°; O7-C8-O9-H22 60°; N2 on C3 equatorial; O9 on C8 axial | 0.75 |
| 4 | C1-N2-C3-C4 -60°; O7-C8-O9-H22 -152°; N2 on C3 equatorial; O9 on C8 axial; hydrogen bond O9-H···N2 2.13 Å | 1.27 |
| 5 | C1-N2-C3-C4 -87°; O7-C8-O9-H22 58°; N2 on C3 equatorial; O9 on C8 axial | 3.46 |